## Reaction energies, computed (gas phase, 298.15 K, from a machine-learned potential, ±3 kJ/mol)

reaction	type	reaction enthalpy (kJ/mol)	ΔG (kJ/mol)	log10 K
CC(=O)Oc1ccnc(CN)n1 + ClCl ⇌ NCc1nccc(OC(=O)CCl)n1 + Cl	chlorination of a saturated carbon	-92.6	-88.6	15.5